Proton affinities (computed, gas phase, 298.15 K, ±2 kJ/mol)

CC(C)C1CCCC(C(F)(F)F)N1:

| ion formed | atom | proton affinity (kJ/mol) |
| --- | --- | --- |
| CC(C)C1CCCC(C(F)(F)F)[NH2+]1 | N | 932.0 |

CC(C)C1CCCC(C(N)=O)N1:

| ion formed | atom | proton affinity (kJ/mol) |
| --- | --- | --- |
| CC(C)C1CCCC(C(N)=O)[NH2+]1 | N | 972.2 |
| CC(C)C1CCCC(C(N)=[OH+])N1 | O | 924.2 |

CC(C)C1CCCC(CO)N1:

| ion formed | atom | proton affinity (kJ/mol) |
| --- | --- | --- |
| CC(C)C1CCCC(CO)[NH2+]1 | N | 986.8 |

CC(C)C1CCCC(Cc2ccccc2)N1:

| ion formed | atom | proton affinity (kJ/mol) |
| --- | --- | --- |
| CC(C)C1CCCC(Cc2ccccc2)[NH2+]1 | N | 993.2 |

CC(C)C1CCCC(N(C)C)N1:

| ion formed | atom | proton affinity (kJ/mol) |
| --- | --- | --- |
| CC(C)C1CCCC(N(C)C)[NH2+]1 | N | 983.4 |
| CC(C)C1CCCC([NH+](C)C)N1 | N | 981.9 |

CC(C)C1CCCC(O)N1:

| ion formed | atom | proton affinity (kJ/mol) |
| --- | --- | --- |
| CC(C)C1CCCC(O)[NH2+]1 | N | 959.1 |

CC(C)C1CCCC(S(C)(=O)=O)N1:

| ion formed | atom | proton affinity (kJ/mol) |
| --- | --- | --- |
| CC(C)C1CCCC(S(C)(=O)=O)[NH2+]1 | N | 936.6 |

CC(C)C1CCCC(S)N1:

| ion formed | atom | proton affinity (kJ/mol) |
| --- | --- | --- |
| CC(C)C1CCCC(S)[NH2+]1 | N | 956.2 |